Computed bond lengths and angles (gas phase, atoms numbered as in the SMILES, hydrogens last):

C[Si](C)(C)N(O)[C@]12C[C@@H](S(=O)(=O)c3cnccn3)O[C@H]1CCCN2

bond: length (Å)
- C1-Si2: 1.855
- Si2-C3: 1.871
- Si2-C4: 1.868
- Si2-N5: 1.758
- N5-O6: 1.449
- N5-C7: 1.446
- C7-C8: 1.543
- C8-C9: 1.532
- C9-S10: 1.800
- S10=O11: 1.429
- S10=O12: 1.439
- S10-C13: 1.779
- C13:C14: 1.388
- C14:N15: 1.335
- N15:C16: 1.332
- C16:C17: 1.394
- C17:N18: 1.330
- C9-O19: 1.409
- O19-C20: 1.434
- C20-C21: 1.513
- C21-C22: 1.523
- C22-C23: 1.522
- C23-N24: 1.462
- C20-C7: 1.538
- N24-C7: 1.461
- N18:C13: 1.328
- C1-H25: 1.088
- C1-H26: 1.091
- C1-H27: 1.090
- C3-H28: 1.092
- C3-H29: 1.091
- C3-H30: 1.092
- C4-H31: 1.093
- C4-H32: 1.090
- C4-H33: 1.089
- O6-H34: 0.970
- C8-H35: 1.086
- C8-H36: 1.088
- C9-H37: 1.092
- C14-H38: 1.080
- C16-H39: 1.082
- C17-H40: 1.081
- C20-H41: 1.095
- C21-H42: 1.091
- C21-H43: 1.092
- C22-H44: 1.092
- C22-H45: 1.091
- C23-H46: 1.092
- C23-H47: 1.089
- N24-H48: 1.014

angle: value (degrees)
- C1-Si2-C3: 110.0
- C1-Si2-C4: 108.9
- C1-Si2-N5: 105.8
- C3-Si2-C4: 109.0
- C3-Si2-N5: 113.1
- C4-Si2-N5: 109.9
- Si2-N5-O6: 107.5
- Si2-N5-C7: 130.8
- O6-N5-C7: 106.4
- N5-C7-C8: 114.9
- N5-C7-C20: 112.0
- N5-C7-N24: 106.6
- C8-C7-C20: 101.5
- C8-C7-N24: 108.3

C[Si](C)(C)N(O)[C@]12C[C@@H](S(=O)(=O)c3cnccn3)O[C@@H]1CCCN2

bond: length (Å)
- C1-Si2: 1.869
- Si2-C3: 1.863
- Si2-C4: 1.860
- Si2-N5: 1.765
- N5-O6: 1.455
- N5-C7: 1.455
- C7-C8: 1.535
- C8-C9: 1.543
- C9-S10: 1.801
- S10=O11: 1.437
- S10=O12: 1.431
- S10-C13: 1.782
- C13:C14: 1.388
- C14:N15: 1.335
- N15:C16: 1.332
- C16:C17: 1.394
- C17:N18: 1.330
- C9-O19: 1.418
- O19-C20: 1.432
- C20-C21: 1.503
- C21-C22: 1.537
- C22-C23: 1.532
- C23-N24: 1.474
- C20-C7: 1.519
- N24-C7: 1.462
- N18:C13: 1.328
- C1-H25: 1.091
- C1-H26: 1.090
- C1-H27: 1.092
- C3-H28: 1.093
- C3-H29: 1.090
- C3-H30: 1.087
- C4-H31: 1.088
- C4-H32: 1.092
- C4-H33: 1.091
- O6-H34: 0.969
- C8-H35: 1.085
- C8-H36: 1.091
- C9-H37: 1.086
- C14-H38: 1.080
- C16-H39: 1.082
- C17-H40: 1.081
- C20-H41: 1.096
- C21-H42: 1.087
- C21-H43: 1.090
- C22-H44: 1.091
- C22-H45: 1.093
- C23-H46: 1.089
- C23-H47: 1.090
- N24-H48: 1.013

angle: value (degrees)
- C1-Si2-C3: 109.4
- C1-Si2-C4: 108.7
- C1-Si2-N5: 112.4
- C3-Si2-C4: 108.3
- C3-Si2-N5: 113.1
- C4-Si2-N5: 104.8
- Si2-N5-O6: 102.8
- Si2-N5-C7: 136.3
- O6-N5-C7: 105.6
- N5-C7-C8: 112.3
- N5-C7-C20: 113.6
- N5-C7-N24: 105.4
- C8-C7-C20: 100.1
- C8-C7-N24: 115.1

CP(C)C/N=C/c1ccccc1

bond: length (Å)
- C1-P2: 1.835
- P2-C3: 1.835
- P2-C4: 1.858
- C4-N5: 1.442
- N5=C6: 1.272
- C6-C7: 1.468
- C7:C8: 1.394
- C8:C9: 1.391
- C9:C10: 1.389
- C10:C11: 1.394
- C11:C12: 1.386
- C12:C7: 1.398
- C1-H13: 1.090
- C1-H14: 1.089
- C1-H15: 1.090
- C3-H16: 1.089
- C3-H17: 1.090
- C3-H18: 1.089
- C4-H19: 1.091
- C4-H20: 1.098
- C6-H21: 1.098
- C8-H22: 1.083
- C9-H23: 1.081
- C10-H24: 1.081
- C11-H25: 1.081
- C12-H26: 1.081

angle: value (degrees)
- C1-P2-C3: 99.7
- C1-P2-C4: 99.7
- C3-P2-C4: 100.0
- P2-C4-N5: 113.6
- C4-N5-C6: 117.2
- N5-C6-C7: 122.7
- C6-C7-C8: 119.2
- C6-C7-C12: 121.4
- C8-C7-C12: 119.4
- C7-C8-C9: 120.5
- C8-C9-C10: 119.8
- C9-C10-C11: 119.9
- C10-C11-C12: 120.3
- C11-C12-C7: 120.0

O=C[C@H]1O[C@@H]1[SiH3]

bond: length (Å)
- O1=C2: 1.205
- C2-C3: 1.487
- C3-O4: 1.422
- O4-C5: 1.442
- C5-Si6: 1.872
- C5-C3: 1.479
- C2-H7: 1.105
- C3-H8: 1.083
- C5-H9: 1.088
- Si6-H10: 1.475
- Si6-H11: 1.473
- Si6-H12: 1.472

angle: value (degrees)
- O1-C2-C3: 123.6
- C2-C3-O4: 113.9
- C2-C3-C5: 117.0
- O4-C3-C5: 59.6
- C3-O4-C5: 62.2
- O4-C5-Si6: 115.2
- O4-C5-C3: 58.3
- Si6-C5-C3: 120.0

CC(C)[C@H](Sc1ccccc1)[C@@H]([C@H](C)[C@H]1CC[C@H](C)C1)C(C)(C)C

bond: length (Å)
- C1-C2: 1.525
- C2-C3: 1.522
- C2-C4: 1.541
- C4-S5: 1.839
- S5-C6: 1.768
- C6:C7: 1.397
- C7:C8: 1.389
- C8:C9: 1.393
- C9:C10: 1.390
- C10:C11: 1.392
- C4-C12: 1.566
- C12-C13: 1.556
- C13-C14: 1.531
- C13-C15: 1.543
- C15-C16: 1.535
- C16-C17: 1.525
- C17-C18: 1.537
- C18-C19: 1.520
- C18-C20: 1.547
- C12-C21: 1.561
- C21-C22: 1.531
- C21-C23: 1.537
- C21-C24: 1.531
- C11:C6: 1.395
- C20-C15: 1.542
- C1-H25: 1.091
- C1-H26: 1.090
- C1-H27: 1.090
- C2-H28: 1.095
- C3-H29: 1.090
- C3-H30: 1.090
- C3-H31: 1.092
- C4-H32: 1.087
- C7-H33: 1.082
- C8-H34: 1.081
- C9-H35: 1.080
- C10-H36: 1.081
- C11-H37: 1.082
- C12-H38: 1.097
- C13-H39: 1.094
- C14-H40: 1.091
- C14-H41: 1.091
- C14-H42: 1.086
- C15-H43: 1.092
- C16-H44: 1.093
- C16-H45: 1.088
- C17-H46: 1.090
- C17-H47: 1.095
- C18-H48: 1.092
- C19-H49: 1.091
- C19-H50: 1.092
- C19-H51: 1.090
- C20-H52: 1.092
- C20-H53: 1.091
- C22-H54: 1.092
- C22-H55: 1.091
- C22-H56: 1.086
- C23-H57: 1.090
- C23-H58: 1.091
- C23-H59: 1.092
- C24-H60: 1.092
- C24-H61: 1.087
- C24-H62: 1.090

angle: value (degrees)
- C1-C2-C3: 110.9
- C1-C2-C4: 112.5
- C3-C2-C4: 112.3
- C2-C4-S5: 109.1
- C2-C4-C12: 111.2
- S5-C4-C12: 116.8
- C4-S5-C6: 102.5
- S5-C6-C7: 122.3
- S5-C6-C11: 118.3
- C7-C6-C11: 119.3
- C6-C7-C8: 120.1
- C7-C8-C9: 120.4
- C8-C9-C10: 119.6
- C9-C10-C11: 120.2

C[S@](=O)[C@H]1C[C@@H]1c1ccncc1

bond: length (Å)
- C1-S2: 1.795
- S2=O3: 1.484
- S2-C4: 1.791
- C4-C5: 1.493
- C5-C6: 1.509
- C6-C7: 1.479
- C7:C8: 1.395
- C8:C9: 1.388
- C9:N10: 1.336
- N10:C11: 1.334
- C11:C12: 1.390
- C6-C4: 1.506
- C12:C7: 1.392
- C1-H13: 1.088
- C1-H14: 1.089
- C1-H15: 1.087
- C4-H16: 1.082
- C5-H17: 1.080
- C5-H18: 1.081
- C6-H19: 1.082
- C8-H20: 1.082
- C9-H21: 1.083
- C11-H22: 1.082
- C12-H23: 1.081

angle: value (degrees)
- C1-S2-O3: 106.5
- C1-S2-C4: 95.9
- O3-S2-C4: 106.0
- S2-C4-C5: 118.0
- S2-C4-C6: 115.9
- C5-C4-C6: 60.4
- C4-C5-C6: 60.2
- C5-C6-C7: 121.3
- C5-C6-C4: 59.4
- C7-C6-C4: 119.7
- C6-C7-C8: 122.8
- C6-C7-C12: 120.3
- C8-C7-C12: 116.9
- C7-C8-C9: 119.3